# Computed effects of one substituent (isolated molecules, 298.15 K, ±3 kJ/mol)

## Bond dissociation enthalpy

| substituent | molecule | product | bond dissociation enthalpy (kJ/mol) |
| --- | --- | --- | --- |
| isopropenyl | C=CC=C=CCC(=C)C | C=CC=C=C[CH]C(=C)C + [H] | 334.7 |
| 4-nitrophenyl | C=CC=C=CCc1ccc([N+](=O)[O-])cc1 | C=CC=C=C[CH]c1ccc([N+](=O)[O-])cc1 + [H] | 336.6 |
| acetamido | C=CC=C=CCNC(C)=O | C=CC=C=C[CH]NC(C)=O + [H] | 343.4 |
| fluoro | C=CC=C=CCF | C=CC=C=C[CH]F + [H] | 367.9 |
| tert-butyl | C=CC=C=CCC(C)(C)C | C=CC=C=C[CH]C(C)(C)C + [H] | 368.9 |

| substituent | molecule | product | bond dissociation enthalpy (kJ/mol) |
| --- | --- | --- | --- |
| methyl | CCC(=O)NCS(C)(=O)=O | CC[C]=O + CS(=O)(=O)C[NH] | 409.3 |
| H | CC(=O)NCS(C)(=O)=O | C[C]=O + CS(=O)(=O)C[NH] | 409.4 |
| mercapto | CS(=O)(=O)CNC(=O)CS | CS(=O)(=O)C[NH] + O=[C]CS | 415.1 |
| hydroxy | CS(=O)(=O)CNC(=O)CO | CS(=O)(=O)C[NH] + O=[C]CO | 416.7 |
| fluoro | CS(=O)(=O)CNC(=O)CF | CS(=O)(=O)C[NH] + O=[C]CF | 421.0 |

## Deprotonation enthalpy

| substituent | molecule | product | deprotonation enthalpy (kJ/mol) |
| --- | --- | --- | --- |
| nitro | COP(=O)(OC)OCC(=O)NC[N+](=O)[O-] | COP(=O)(OC)O[CH-]C(=O)NC[N+](=O)[O-] | 1488.5 |
| chloro | COP(=O)(OC)OCC(=O)NCCl | COP(=O)(OC)O[CH-]C(=O)NCCl | 1488.8 |
| amino | COP(=O)(OC)OCC(=O)NCN | COP(=O)(OC)O[CH-]C(=O)NCN | 1521.8 |
| methoxycarbonyl | COC(=O)CNC(=O)COP(=O)(OC)OC | COC(=O)CNC(=O)[CH-]OP(=O)(OC)OC | 1527.4 |
| methyl | CCNC(=O)COP(=O)(OC)OC | CCNC(=O)[CH-]OP(=O)(OC)OC | 1537.1 |